Computed electron affinities of radicals (isolated molecules, 298.15 K, machine-learned potential, ±0.02 eV):

radical: anion; electron affinity (eV)
- [CH2]C(=O)Nc1ccc([N+](=O)[O-])nn1: [CH2-]C(=O)Nc1ccc([N+](=O)[O-])nn1; 2.773
- CC(=O)[N]c1ccc([N+](=O)[O-])nn1: CC(=O)[N-]c1ccc([N+](=O)[O-])nn1; 3.935
- [CH2]C(=O)Oc1ccc(-c2ccccc2)nn1: [CH2-]C(=O)Oc1ccc(-c2ccccc2)nn1; 2.570
- [CH2]C(=O)Oc1ccc(Br)nn1: [CH2-]C(=O)Oc1ccc(Br)nn1; 2.721